Conformers of C=COCCCS(=O)(=O)c1ccc(S(N)(=O)=O)cn1, computed (isolated molecules, atoms numbered as in the SMILES, hydrogens last, machine-learned potential, ±0.1 kcal/mol):

conformer,shape,relative energy (kcal/mol)
1,C1-C2-O3-C4 1°; C2-O3-C4-C5 180°; O3-C4-C5-C6 -60°; C4-C5-C6-S7 -179°; C5-C6-S7-O8 178°,0.00
2,C1-C2-O3-C4 0°; C2-O3-C4-C5 -180°; O3-C4-C5-C6 -61°; C4-C5-C6-S7 -176°; C5-C6-S7-O8 48°,0.04
3,C1-C2-O3-C4 179°; C2-O3-C4-C5 -170°; O3-C4-C5-C6 54°; C4-C5-C6-S7 62°; C5-C6-S7-O8 27°,0.57
4,C1-C2-O3-C4 1°; C2-O3-C4-C5 178°; O3-C4-C5-C6 171°; C4-C5-C6-S7 70°; C5-C6-S7-O8 170°,0.75
5,C1-C2-O3-C4 0°; C2-O3-C4-C5 180°; O3-C4-C5-C6 -178°; C4-C5-C6-S7 -180°; C5-C6-S7-O8 -178°,1.10